# Calculated geometry (gas phase, Å, at the energy minimum)

29
C11H13F3OS
C -0.8547 -0.9248 0.4134
C -1.7992 0.0881 1.0513
H -2.8391 -0.2022 0.9038
H 3.2338 -3.5713 -2.3047
H 4.0845 -3.6998 0.1776
C -0.1323 1.9173 0.6072
C 0.8121 0.8988 -0.0216
H 0.0953 2.0242 1.6715
S 1.5582 -1.9209 -1.6592
H -2.2403 2.1944 0.9936
H 1.8473 1.2110 0.1183
C 3.2776 -3.0701 -0.1634
O -1.9572 1.4275 -0.9126
H 0.6344 0.8534 -1.0986
C 2.5335 -2.1971 0.6785
F -2.0669 3.6352 -1.2002
H 2.7077 -2.0811 1.7384
H -1.0027 -1.9089 0.8587
H -1.6198 0.1315 2.1288
H -0.0066 2.8974 0.1494
F -2.9042 2.2771 -2.6520
H -1.0826 -1.0171 -0.6511
H 0.8239 -0.4391 1.6513
C 0.6066 -0.4959 0.5783
C -1.5835 1.4826 0.4947
C -2.6791 2.4516 -1.3610
F -3.8655 2.5607 -0.7440
C 2.8565 -3.0214 -1.4597
C 1.5624 -1.5007 0.0134

Structure: FC(F)(F)O[C@@H]1CC[C@H](c2cccs2)CC1

29
C11H13F3OS
C -0.7940 -2.1595 0.0376
O 1.0056 3.2312 0.4979
C 1.5500 4.0794 -0.3716
H -2.3124 -5.1232 0.4059
H -0.6836 -5.2578 -1.6507
F 0.8274 4.2151 -1.4942
C 1.2407 0.9433 1.1183
H -1.1043 -0.5067 1.2782
C -0.5060 -0.7322 0.3886
H -1.2669 1.9471 0.5484
H -0.3735 -0.0084 -1.6330
H 1.5806 -0.7821 -0.1278
S -0.0241 -2.9371 -1.2961
H 1.4103 1.7242 -0.8716
C -0.8576 -4.4075 -1.0138
H 2.3008 1.0991 1.3172
C 0.7924 1.8791 0.0158
C 0.9685 -0.5080 0.7373
H -2.2436 -2.7340 1.5189
C -1.6943 -4.3101 0.0586
H -0.9547 2.3595 -1.1346
C -1.6553 -3.0205 0.6593
H -1.9862 0.0889 -0.9540
F 2.7770 3.7049 -0.7638
H 1.2614 -1.1717 1.5509
C -0.6707 1.6841 -0.3289
C -0.9308 0.2332 -0.7225
H 0.6951 1.2033 2.0288
F 1.6482 5.2664 0.2009

Structure: FC(F)(F)O[C@@H]1CC[C@@H](c2cccs2)CC1